# Calculated conformers of COc1ccc(-c2cccc(/C=C\SC)c2)cc1 (gas phase, atoms numbered as in the SMILES, hydrogens last, machine-learned potential, ±0.1 kcal/mol)

| conformer | shape | relative energy (kcal/mol) |
| --- | --- | --- |
| 1 | C1-O2-C3-C4 1°; C5-C6-C7-C8 145°; C10-C11-C12-C13 -156°; C12-C13-S14-C15 165° | 0.00 |
| 2 | C1-O2-C3-C4 -179°; C5-C6-C7-C8 144°; C10-C11-C12-C13 -157°; C12-C13-S14-C15 166° | 0.02 |
| 3 | C1-O2-C3-C4 1°; C5-C6-C7-C8 142°; C10-C11-C12-C13 -22°; C12-C13-S14-C15 -166° | 0.53 |
| 4 | C1-O2-C3-C4 -179°; C5-C6-C7-C8 141°; C10-C11-C12-C13 18°; C12-C13-S14-C15 168° | 0.54 |